Enthalpies of isomers (computed, isolated molecules, 298.15 K)

C11H14N2O (±0.01 eV)

{"isomer": "C=C[C@H](OC/C=C\\N)c1ccncc1", "delta_h_relative_to_the_lowest_isomer_listed_ev": 0.000}
{"isomer": "C=C[C@H](OC/C=C/N)c1ccncc1", "delta_h_relative_to_the_lowest_isomer_listed_ev": 0.046}

C5H12N3O2P (±0.02 eV)

{"isomer": "CC(=O)NNC(=O)NP(C)C", "delta_h_relative_to_the_lowest_isomer_listed_ev": 0.000}
{"isomer": "CP(C)[C@H]1CNN[C@@H]1[N+](=O)[O-]", "delta_h_relative_to_the_lowest_isomer_listed_ev": 4.381}

C14H16N4 (±0.03 eV)

{"isomer": "CC(C)(C)CNc1nccc2c(C#N)cncc12", "delta_h_relative_to_the_lowest_isomer_listed_ev": 0.000}
{"isomer": "c1cnc(NCc2ccc3c(c2)CNCC3)nc1", "delta_h_relative_to_the_lowest_isomer_listed_ev": 0.144}
{"isomer": "C(=N\\c1cnc2nnccc2c1)/C1CCCCC1", "delta_h_relative_to_the_lowest_isomer_listed_ev": 1.508}
{"isomer": "c1ccc(C[C@H]2CCCNc3nnncc32)cc1", "delta_h_relative_to_the_lowest_isomer_listed_ev": 1.658}
{"isomer": "C#Cc1cnn(CCCc2cccnc2CN)c1", "delta_h_relative_to_the_lowest_isomer_listed_ev": 2.447}

C15H32N2O2P2S2 (±0.014 eV)

{"isomer": "CS[C@]12CCCC[C@]1(P(C)C)[C@@](N)(P(C)C)C[C@@H](S(C)(=O)=O)N2", "delta_h_relative_to_the_lowest_isomer_listed_ev": 0.000}
{"isomer": "CS[C@]12CCCC[C@]1(P(C)C)[C@](N)(P(C)C)C[C@@H](S(C)(=O)=O)N2", "delta_h_relative_to_the_lowest_isomer_listed_ev": 0.174}
{"isomer": "CS[C@]12CCCC[C@]1(P(C)C)[C@](N)(P(C)C)C[C@H](S(C)(=O)=O)N2", "delta_h_relative_to_the_lowest_isomer_listed_ev": 0.263}
{"isomer": "CS[C@]12CCCC[C@]1(P(C)C)[C@@](N)(P(C)C)C[C@H](S(C)(=O)=O)N2", "delta_h_relative_to_the_lowest_isomer_listed_ev": 0.387}

C13H25N4PSSi (±0.013 eV)

{"isomer": "CP(C)[C@]12CNc3n[nH]c([Si](C)(C)C)c3[C@@]1(N)CCS2", "delta_h_relative_to_the_lowest_isomer_listed_ev": 0.000}
{"isomer": "CP(C)[C@]12CNc3n[nH]c([Si](C)(C)C)c3[C@]1(N)CCS2", "delta_h_relative_to_the_lowest_isomer_listed_ev": 0.288}

C13H16O2S (±0.011 eV)

{"isomer": "CS(=O)(=O)c1cccc(/C=C/CC2CC2)c1", "delta_h_relative_to_the_lowest_isomer_listed_ev": 0.000}
{"isomer": "CS(=O)(=O)c1cccc(/C=C\\CC2CC2)c1", "delta_h_relative_to_the_lowest_isomer_listed_ev": 0.076}

C10H8ClFO2 (±0.01 eV)

{"isomer": "O=C1OC[C@H](c2ccc(F)cc2)[C@H]1Cl", "delta_h_relative_to_the_lowest_isomer_listed_ev": 0.000}
{"isomer": "O=C1OC[C@H](c2ccc(F)cc2)[C@@H]1Cl", "delta_h_relative_to_the_lowest_isomer_listed_ev": 0.059}

C4H14O2Si2 (±0.016 eV)

{"isomer": "C[Si](C)(C)[SiH2]OCO", "delta_h_relative_to_the_lowest_isomer_listed_ev": 0.000}
{"isomer": "COC([SiH3])(C[SiH3])OC", "delta_h_relative_to_the_lowest_isomer_listed_ev": 3.102}